# Reaction enthalpies from bond strengths, calculated (gas phase, 298.15 K, bond dissociation enthalpies in kJ/mol, ±2 kJ/mol)

CC(C)(C)c1nccc(Cl)n1 + N -> NCl + CC(C)(C)c1ncccn1; broken Cl-C in CC(C)(C)c1nccc(Cl)n1 384, N-H in N 449; formed Cl-N in NCl 256, C-H in CC(C)(C)c1ncccn1 442; ΔH 833 - 698 = 135 kJ/mol

NCc1cnc(N)o1 + C -> Cc1ncc(CN)o1 + N; broken C-N in NCc1cnc(N)o1 480, C-H in C 438; formed C-C in Cc1ncc(CN)o1 474, N-H in N 449; ΔH 918 - 923 = -5 kJ/mol

COC1(C)CC1 + OO -> COC1(O)CC1 + CO; broken C-C in COC1(C)CC1 397, O-O in OO 210; formed C-O in COC1(O)CC1 439, C-O in CO 384; ΔH 607 - 823 = -216 kJ/mol

CC(Nc1oc(O)c(O)c1OCNc1csnn1)c1ccco1 + Cl -> CC(Nc1oc(O)c(O)c1OC(Cl)Nc1csnn1)c1ccco1 + [H][H]; broken C-H in CC(Nc1oc(O)c(O)c1OCNc1csnn1)c1ccco1 413, Cl-H in Cl 431; formed C-Cl in CC(Nc1oc(O)c(O)c1OC(Cl)Nc1csnn1)c1ccco1 349, H-H in [H][H] 435; ΔH 844 - 784 = 60 kJ/mol